Calculated reaction energies (gas phase, 298.15 K, ±2 kJ/mol)

reaction: type | reaction enthalpy (kJ/mol) | ΔG (kJ/mol) | log10 K
- N#CCC1=NCCO1 + C ⇌ C#N + CCC1=NCCO1: exchange of groups with methane | 25.1 | 22.7 | -4.0
- N#CCC1=NCCO1 + O ⇌ NC(=O)CC1=NCCO1: addition of water to the C≡N bond | -93.1 | -44.9 | 7.9
- N#CCC1=NCCO1 + ClCl ⇌ N#CC(Cl)C1=NCCO1 + Cl: chlorination of a saturated carbon | -85.2 | -82.8 | 14.5
- N#CCC1=NCCO1 + [H][H] ⇌ N#CCC1NCCO1: hydrogenation of the C=N bond | -57.7 | -18.3 | 3.2
- N#CCC1=NCCO1 + ClCl ⇌ N#CCC1=NC(Cl)CO1 + Cl: chlorination of a saturated carbon | -125.9 | -121.2 | 21.2
- N#CCC1=NCCO1 + C ⇌ CC#N + CC1=NCCO1: exchange of groups with methane | -11.4 | -16.0 | 2.8
- NC(=O)C1=NCCO1 + ClCl ⇌ NC(=O)C1=NC(Cl)CO1 + Cl: chlorination of a saturated carbon | -125.3 | -120.7 | 21.2
- NC(=O)C1=NCCO1 + ClCl ⇌ NC(=O)C1=NCC(Cl)O1 + Cl: chlorination of a saturated carbon | -130.0 | -125.3 | 21.9
- NC(=O)C1=NCCO1 + [H][H] ⇌ NC(=O)C1NCCO1: hydrogenation of the C=N bond | -52.9 | -13.2 | 2.3
- NC(=O)C1=NCCO1 + C ⇌ CC1=NCCO1 + NC=O: exchange of groups with methane | 12.2 | 2.7 | -0.5
- NC(=O)C1=NCCO1 + O ⇌ N + O=C(O)C1=NCCO1: hydrolysis of the C(=O)-N bond | 18.5 | 20.5 | -3.6
- NC1=NCCO1 + [H][H] ⇌ NC1NCCO1: hydrogenation of the C=N bond | -27.8 | 9.5 | -1.7
- NC1=NCCO1 + ClCl ⇌ NC1=NCC(Cl)O1 + Cl: chlorination of a saturated carbon | -135.1 | -132.0 | 23.1
- NC1=NCCO1 + ClCl ⇌ NC1=NC(Cl)CO1 + Cl: chlorination of a saturated carbon | -136.5 | -133.9 | 23.5
- O=[N+]([O-])C1=NCCO1 + 3 [H][H] ⇌ NC1=NCCO1 + 2 O: reduction of the nitro group with hydrogen | -535.8 | -518.9 | 90.9
- O=[N+]([O-])C1=NCCO1 + [H][H] ⇌ O=[N+]([O-])C1NCCO1: hydrogenation of the C=N bond | -111.2 | -72.2 | 12.7
- O=[N+]([O-])C1=NCCO1 + ClCl ⇌ O=[N+]([O-])C1=NCC(Cl)O1 + Cl: chlorination of a saturated carbon | -124.6 | -119.6 | 20.9
- O=[N+]([O-])C1=NCCO1 + ClCl ⇌ O=[N+]([O-])C1=NC(Cl)CO1 + Cl: chlorination of a saturated carbon | -118.6 | -114.0 | 20.0